Bonds broken and formed, computed (gas phase, 298.15 K, bond dissociation enthalpies in kcal/mol, ±0.6 kcal/mol):

O=CC(Br)Cc1ccc(C(F)(F)F)cc1 + water, O -> OCc1ccc(C(F)(F)F)cc1 + O=CCBr; broken C-C in O=CC(Br)Cc1ccc(C(F)(F)F)cc1 69.5, O-H in water, O 118.6; formed C-O in OCc1ccc(C(F)(F)F)cc1 80.8, C-H in O=CCBr 90.7; ΔH 188.1 - 171.5 = 16.6 kcal/mol

O=CC(C=O)Cc1ccc([N+](=O)[O-])cc1 + water, O -> O=CC(O)C=O + Cc1ccc([N+](=O)[O-])cc1; broken C-C in O=CC(C=O)Cc1ccc([N+](=O)[O-])cc1 64.7, O-H in water, O 118.6; formed C-O in O=CC(O)C=O 85.6, C-H in Cc1ccc([N+](=O)[O-])cc1 89.3; ΔH 183.3 - 174.9 = 8.4 kcal/mol

O=CC(CB(O)O)C(=O)O + chlorine, ClCl -> hydrogen chloride, Cl + O=CC(C(=O)O)C(Cl)B(O)O; broken H-C in O=CC(CB(O)O)C(=O)O 97.6, Cl-Cl in chlorine, ClCl 57.8; formed H-Cl in hydrogen chloride, Cl 103.0, C-Cl in O=CC(C(=O)O)C(Cl)B(O)O 79.2; ΔH 155.4 - 182.2 = -26.8 kcal/mol

O=CC(CC1CC1)OC(F)(F)F + hydrogen peroxide, OO -> O=CC(O)OC(F)(F)F + hydroxymethylcyclopropane, OCC1CC1; broken C-C in O=CC(CC1CC1)OC(F)(F)F 77.9, O-O in hydrogen peroxide, OO 50.1; formed C-O in O=CC(O)OC(F)(F)F 89.8, C-O in hydroxymethylcyclopropane, OCC1CC1 91.9; ΔH 128.0 - 181.7 = -53.7 kcal/mol